**Calculated electron affinities of radicals (isolated molecules, 298.15 K, machine-learned potential, ±0.5 kcal/mol)**

radical: anion; electron affinity (kcal/mol)
CN(C)[CH]C(=O)C=CO: CN(C)[CH-]C(=O)C=CO; 35.6
COC([O])=CC(C)=O: COC([O-])=CC(C)=O; 63.5
CN(C)CC(=O)C=C[O]: CN(C)CC(=O)C=C[O-]; 66.7